Reaction energies (computed, gas phase, 298.15 K, ±0.9 kcal/mol)

| reaction | reaction enthalpy (kcal/mol) | ΔG (kcal/mol) |
| --- | --- | --- |
| CC(=O)NC1CCC(CN)C1 + C -> CC(=O)NC1CCC(C)C1 + CN | 7.7 | 4.2 |
| CC(=O)NC1CCC(CN)C1 + ClCl -> CC(=O)NC1CC(Cl)C(CN)C1 + Cl | -29.5 | -29.5 |
| CC(=O)NC1CCC(CN)C1 + ClCl -> CC(=O)NC1CCC(CN)C1Cl + Cl | -29.7 | -30.0 |
| CC(=O)NC1CCC(CN)C1 + O -> CC(=O)O + NCC1CCC(N)C1 | 8.5 | 6.3 |
| COC(=O)c1ccc2cc(C(N)=O)oc2c1 + C -> COC(=O)c1ccc2cc(C)oc2c1 + NC=O | 6.4 | 3.9 |
| COC(=O)c1ccc2cc(C(N)=O)oc2c1 + O -> COC(=O)c1ccc2cc(C(=O)O)oc2c1 + N | 4.2 | 4.5 |
| COC(=O)c1ccc2cc(C(N)=O)oc2c1 + O[N+](=O)[O-] -> COC(=O)c1ccc2cc(C(N)=O)oc2c1[N+](=O)[O-] + O | -19.7 | -18.2 |
| COC(=O)c1ccc2cc(C(N)=O)oc2c1 + ClCl -> COC(=O)c1cc2oc(C(N)=O)cc2cc1Cl + Cl | -22.7 | -22.3 |
| COC(=O)c1ccc2cc(C(N)=O)oc2c1 + O[N+](=O)[O-] -> COC(=O)c1cc([N+](=O)[O-])c2cc(C(N)=O)oc2c1 + O | -28.3 | -26.8 |
| COC(=O)c1ccc2cc(C(N)=O)oc2c1 + C -> COC=O + Cc1ccc2cc(C(N)=O)oc2c1 | 10.0 | 6.9 |
| COC(=O)c1ccc2cc(C(N)=O)oc2c1 + ClCl -> COC(=O)c1ccc2cc(C(N)=O)oc2c1Cl + Cl | -22.5 | -21.8 |
| COC(=O)c1ccc2cc(C(N)=O)oc2c1 + ClCl -> NC(=O)c1cc2ccc(C(=O)OCCl)cc2o1 + Cl | -26.7 | -26.3 |
| O=C(c1ncsn1)C(CCc1cnncc1C(F)F)c1ncn[nH]1 + CO -> COC(O)(c1ncsn1)C(CCc1cnncc1C(F)F)c1ncn[nH]1 | -9.8 | 3.1 |
| O=C(c1ncsn1)C(CCc1cnncc1C(F)F)c1ncn[nH]1 + C -> CCC(C(=O)c1ncsn1)c1ncn[nH]1 + Cc1cnncc1C(F)F | 5.6 | 0.9 |
| O=C(c1ncsn1)C(CCc1cnncc1C(F)F)c1ncn[nH]1 + O[N+](=O)[O-] -> O=C(c1nsc([N+](=O)[O-])n1)C(CCc1cnncc1C(F)F)c1ncn[nH]1 + O | -17.1 | -15.4 |
| O=C(c1ncsn1)C(CCc1cnncc1C(F)F)c1ncn[nH]1 + ClCl -> O=C(c1ncsn1)C(CCc1c(C(F)F)cnnc1Cl)c1ncn[nH]1 + Cl | -28.6 | -27.3 |
| O=C(c1ncsn1)C(CCc1cnncc1C(F)F)c1ncn[nH]1 + CN -> CN=C(c1ncsn1)C(CCc1cnncc1C(F)F)c1ncn[nH]1 + O | -2.8 | -1.3 |
| O=C(c1ncsn1)C(CCc1cnncc1C(F)F)c1ncn[nH]1 + O[N+](=O)[O-] -> O=C(c1ncsn1)C(CCc1cnncc1C(F)F)c1nc([N+](=O)[O-])n[nH]1 + O | -19.0 | -18.0 |
| O=C(c1ncsn1)C(CCc1cnncc1C(F)F)c1ncn[nH]1 + ClCl -> O=C(c1ncsn1)C(Cl)(CCc1cnncc1C(F)F)c1ncn[nH]1 + Cl | -21.4 | -21.0 |
| O=C(c1ncsn1)C(CCc1cnncc1C(F)F)c1ncn[nH]1 + ClCl -> O=C(c1ncsn1)C(c1ncn[nH]1)C(Cl)Cc1cnncc1C(F)F + Cl | -27.5 | -26.7 |
| CC(C)CNS(=O)(=O)c1cccc(N)c1 + ClCl -> CC(CCl)CNS(=O)(=O)c1cccc(N)c1 + Cl | -29.2 | -28.1 |
| CC(C)CNS(=O)(=O)c1cccc(N)c1 + C -> CC(C)C + CNS(=O)(=O)c1cccc(N)c1 | 4.8 | 2.8 |
| CC(C)CNS(=O)(=O)c1cccc(N)c1 + O[N+](=O)[O-] -> CC(C)CNS(=O)(=O)c1cccc(N)c1[N+](=O)[O-] + O | -25.7 | -23.4 |
| CC(C)CNS(=O)(=O)c1cccc(N)c1 + C -> CC + CCCNS(=O)(=O)c1cccc(N)c1 | 4.6 | 3.2 |
| CC(C)CNS(=O)(=O)c1cccc(N)c1 + ClCl -> CC(C)(Cl)CNS(=O)(=O)c1cccc(N)c1 + Cl | -34.2 | -32.8 |
| CC(C)CNS(=O)(=O)c1cccc(N)c1 + O[N+](=O)[O-] -> CC(C)CNS(=O)(=O)c1cc(N)ccc1[N+](=O)[O-] + O | -26.4 | -24.1 |
| CC(C)CNS(=O)(=O)c1cccc(N)c1 + ClCl -> CC(C)CNS(=O)(=O)c1cc(N)cc(Cl)c1 + Cl | -28.9 | -28.1 |
| CC(C)CNS(=O)(=O)c1cccc(N)c1 + ClCl -> CC(C)CNS(=O)(=O)c1ccc(Cl)c(N)c1 + Cl | -30.0 | -29.1 |
| c1ccc2c(c1)ncc1cnnc(OCc3ccncn3)c12 + ClCl -> Clc1cc(COc2nncc3cnc4ccccc4c23)ncn1 + Cl | -30.8 | -29.9 |
| c1ccc2c(c1)ncc1cnnc(OCc3ccncn3)c12 + ClCl -> ClC(Oc1nncc2cnc3ccccc3c12)c1ccncn1 + Cl | -27.6 | -27.2 |
| c1ccc2c(c1)ncc1cnnc(OCc3ccncn3)c12 + ClCl -> Clc1cccc2c1ncc1cnnc(OCc3ccncn3)c12 + Cl | -26.2 | -25.5 |
| c1ccc2c(c1)ncc1cnnc(OCc3ccncn3)c12 + O[N+](=O)[O-] -> O=[N+]([O-])c1cncnc1COc1nncc2cnc3ccccc3c12 + O | -24.5 | -22.5 |
| c1ccc2c(c1)ncc1cnnc(OCc3ccncn3)c12 + O[N+](=O)[O-] -> O=[N+]([O-])c1nc2ccccc2c2c(OCc3ccncn3)nncc12 + O | -24.0 | -22.6 |
| CC(=O)CC1=CC(=O)C=CC1=O + Br -> CC(=O)CC1(Br)CC(=O)C=CC1=O | -10.6 | 0.7 |
| CC(=O)CC1=CC(=O)C=CC1=O + C#N -> CC(=O)CC1=CC(=O)C=CC1(O)C#N | -6.3 | 5.3 |
| CC(=O)CC1=CC(=O)C=CC1=O + NO -> CC(=O)CC1=CC(=O)C=CC1=NO + O | -14.8 | -13.1 |
| CC(=O)CC1=CC(=O)C=CC1=O + Cl -> CC(=O)CC1=CC(=O)C(Cl)CC1=O | -8.3 | 2.4 |
| CC(=O)CC1=CC(=O)C=CC1=O + O -> CC(=O)CC1=CC(O)(O)C=CC1=O | 0.6 | 12.0 |
| CC(=O)CC1=CC(=O)C=CC1=O + CN -> CN=C(C)CC1=CC(=O)C=CC1=O + O | 0.5 | 1.6 |
| CC(=O)CC1=CC(=O)C=CC1=O + BrBr -> CC(=O)CC1(Br)C(=O)C=CC(=O)C1Br | -18.1 | -6.0 |
| CC(=O)CC1=CC(=O)C=CC1=O + CO -> COC(C)(O)CC1=CC(=O)C=CC1=O | -10.3 | 4.0 |